**Computed conformers of CC(C)(C)[C@H]1N[C@H]1O (gas phase, atoms numbered as in the SMILES, hydrogens last, machine-learned potential, ±0.4 kJ/mol)**

conformer: shape, energy above the lowest (kJ/mol)
1: C1-C2-C5-N6 81°; N6-C7-O8-H21 11°, 0.00
2: C1-C2-C5-N6 95°; N6-C7-O8-H21 156°, 10.74
3: C1-C2-C5-N6 -22°; N6-C7-O8-H21 -87°, 11.13
4: C1-C2-C5-N6 -21°; N6-C7-O8-H21 171°, 16.77